Enthalpies of homolysis of CSCC(=O)NCS (computed, isolated molecules, 298.15 K, machine-learned potential, ±0.5 kcal/mol):

bond	radicals formed	enthalpy of homolysis (kcal/mol)
N-H	CSCC(=O)[N]CS + [H]	109.4
C-N	CSC[C]=O + [NH]CS	99.0
C-H	[CH2]SCC(=O)NCS + [H]	95.5
C-H	CSCC(=O)N[CH]S + [H]	92.7
C-N	CSCC([NH])=O + [CH2]S	92.6
C-H	CS[CH]C(=O)NCS + [H]	89.3
S-H	CSCC(=O)NC[S] + [H]	88.4
C-C	[CH2]SC + O=[C]NCS	83.3
C-S	[CH3] + O=C(C[S])NCS	75.4
C-S	C[S] + [CH2]C(=O)NCS	71.3
C-S	[CH2]NC(=O)CSC + [SH]	69.4